Calculated bonds broken and formed (isolated molecules, 298.15 K, bond dissociation enthalpies in kJ/mol, ±2 kJ/mol)

CC(N)C(=O)NCO + ClCl → CCl + NC(Cl)C(=O)NCO; broken C-C in CC(N)C(=O)NCO 321.9, Cl-Cl in ClCl 242.0; formed C-Cl in CCl 349.7, C-Cl in NC(Cl)C(=O)NCO 299.6; ΔH 563.9 - 649.3 = -85.4 kJ/mol